Calculated positions (Å), displacements from the relaxed shape (Å), forces (eV/Å, ±0.009) and work on the way back, half of force times distance (eV), a distorted molecule. Atoms in the order of the SMILES, hydrogens last

NCCNC(=O)[C@@H](N)[SiH3]:

22
positions, displacements, forces, work
N 0.242 3.157 -0.468 0.061 0.021 0.016 0.081 0.482 1.469 -0.019
C 0.795 2.099 -1.361 -0.016 -0.132 0.085 -2.106 11.023 -5.684 0.952
C 1.493 1.197 -0.762 -0.016 0.087 -0.059 6.473 -11.214 7.345 0.756
N 0.535 0.345 0.159 -0.032 -0.052 0.032 0.289 2.070 1.057 0.042
C 0.587 -0.996 0.412 -0.002 -0.059 0.147 -0.624 2.918 -5.033 0.455
O 1.250 -1.579 -0.412 -0.152 0.100 -0.133 2.367 -3.079 -0.113 0.326
C -0.490 -1.692 1.130 0.003 -0.164 -0.021 0.396 7.856 4.011 0.686
N -1.540 -0.581 1.479 0.024 -0.017 0.030 -2.826 -0.221 -1.777 0.059
Si -1.039 -3.093 0.428 0.019 0.061 0.072 -2.066 -6.881 -3.290 0.348
H -0.403 3.820 -0.895 0.029 0.032 0.056 0.438 -0.518 -0.152 0.006
H 0.905 3.716 0.141 0.020 0.029 0.151 -0.780 -1.342 -1.432 0.135
H 1.556 2.681 -2.088 0.024 -0.041 0.017 -1.358 -1.344 0.932 -0.019
H 0.017 1.779 -1.990 -0.009 -0.027 0.081 -1.053 -0.659 -0.594 0.010
H 2.391 1.512 -0.097 0.073 -0.010 -0.005 -1.690 0.187 -0.849 0.060
H 2.028 0.341 -1.321 0.076 -0.053 0.072 -1.232 1.566 -0.019 0.089
H -0.142 0.901 0.647 -0.004 -0.013 0.016 -0.032 0.120 0.391 -0.002
H 0.058 -1.732 2.055 0.051 0.041 -0.036 -0.319 -1.094 1.172 0.052
H -2.024 -0.817 2.375 0.034 0.020 0.089 0.366 0.041 -1.317 0.052
H -2.417 -0.385 0.654 -0.169 0.161 -0.049 3.486 -1.291 3.073 0.474
H 0.016 -4.225 0.518 0.067 -0.001 0.143 -0.810 0.831 -0.050 0.031
H -2.288 -3.594 1.161 -0.045 0.007 0.036 0.704 0.380 -0.314 0.020
H -1.436 -2.961 -1.066 0.058 -0.099 -0.041 0.293 0.169 1.173 0.024

Sum of the work: 4.537 eV. Energy above the relaxed shape: 4.408 eV